Conformers, computed (gas phase, atoms numbered as in the SMILES, hydrogens last, from a machine-learned potential, ±0.1 kcal/mol)

COC[C@@H](CC=O)CCCl

conformer  shape                                                                                         ΔE (kcal/mol)
1          C1-O2-C3-C4 175°; O2-C3-C4-C5 -70°; C3-C4-C5-C6 -69°; C4-C5-C6-O7 118°; C3-C4-C8-C9 51°       0.00
2          C1-O2-C3-C4 -176°; O2-C3-C4-C5 -59°; C3-C4-C5-C6 -169°; C4-C5-C6-O7 1°; C3-C4-C8-C9 108°      0.26
3          C1-O2-C3-C4 161°; O2-C3-C4-C5 -73°; C3-C4-C5-C6 50°; C4-C5-C6-O7 -118°; C3-C4-C8-C9 52°       0.26
4          C1-O2-C3-C4 -180°; O2-C3-C4-C5 178°; C3-C4-C5-C6 -155°; C4-C5-C6-O7 -128°; C3-C4-C8-C9 -180°  1.17
5          C1-O2-C3-C4 176°; O2-C3-C4-C5 -55°; C3-C4-C5-C6 -69°; C4-C5-C6-O7 -6°; C3-C4-C8-C9 -65°       1.41

COC[C@@H](CC=O)CN(C)C

conformer  shape                                                                                        ΔE (kcal/mol)
1          C1-O2-C3-C4 -177°; O2-C3-C4-C5 -58°; C3-C4-C5-C6 -161°; C4-C5-C6-O7 7°; C3-C4-C8-N9 65°      0.00
2          C1-O2-C3-C4 -173°; O2-C3-C4-C5 61°; C3-C4-C5-C6 -66°; C4-C5-C6-O7 141°; C3-C4-C8-N9 54°      0.56
3          C1-O2-C3-C4 175°; O2-C3-C4-C5 -65°; C3-C4-C5-C6 -72°; C4-C5-C6-O7 116°; C3-C4-C8-N9 175°     0.97
4          C1-O2-C3-C4 -176°; O2-C3-C4-C5 -58°; C3-C4-C5-C6 -167°; C4-C5-C6-O7 -130°; C3-C4-C8-N9 62°   1.26
5          C1-O2-C3-C4 -71°; O2-C3-C4-C5 -179°; C3-C4-C5-C6 -176°; C4-C5-C6-O7 -135°; C3-C4-C8-N9 174°  1.55